## Electron affinities of radicals (computed, gas phase, 298.15 K, from a machine-learned potential, ±0.4 kcal/mol)

radical: anion; electron affinity (kcal/mol)
[NH]C(O)Cc1ccc(Cl)cc1: [NH-]C(O)Cc1ccc(Cl)cc1; 41.9
NC([O])Cc1ccc(Cl)cc1: NC([O-])Cc1ccc(Cl)cc1; 58.3
[NH]C(O)(CN)CF: [NH-]C(O)(CN)CF; 42.6
NCC(N)([O])CF: NCC(N)([O-])CF; 60.5
[NH]C(O)(CN)CO: [NH-]C(O)(CN)CO; 39.4
NCC(N)([O])CO: NCC(N)([O-])CO; 63.8
NCC(N)(O)C[O]: NCC(N)(O)C[O-]; 61.0